Tautomers (calculated, gas phase, 298.15 K, ±0.4 kcal/mol)

tautomer A: tautomer B, ΔH (A to B) (kcal/mol), ΔG (A to B) (kcal/mol), B at equilibrium (%)
Nc1cccnc1C=O: N=C1C=CC=NC1=CO, 17.3, 17.7, <1
Nc1cccnc1C=O: N=C1C=CC=NC1C=O, 35.6, 34.7, <1
Nc1cccnc1C=O: N=C1CC=CN=C1C=O, 34.7, 33.9, <1